**Electron affinities of radicals (calculated, isolated molecules, 298.15 K, machine-learned potential, ±2 kJ/mol)**

| radical | anion | electron affinity (kJ/mol) |
| --- | --- | --- |
| C#Cc1nc2ccc(C([NH])=O)cc2[nH]1 | C#Cc1nc2ccc(C([NH-])=O)cc2[nH]1 | 306 |
| C#CC1=Nc2ccc(C)cc2[N]1 | C#Cc1nc2ccc(C)cc2[n-]1 | 314 |
| [C]#Cc1nc2ccc(C)cc2[nH]1 | [C-]#Cc1nc2ccc(C)cc2[nH]1 | 340 |
| C#CC1=Nc2ccc(C(N)=O)cc2[N]1 | C#Cc1nc2ccc(C(N)=O)cc2[n-]1 | 357 |
| C#CC1=Nc2ccc(C(F)(F)F)cc2[N]1 | C#Cc1nc2ccc(C(F)(F)F)cc2[n-]1 | 369 |
| [C]#Cc1nc2ccc(C(N)=O)cc2[nH]1 | [C-]#Cc1nc2ccc(C(N)=O)cc2[nH]1 | 371 |
| [C]#Cc1nc2ccc(C(F)(F)F)cc2[nH]1 | [C-]#Cc1nc2ccc(C(F)(F)F)cc2[nH]1 | 381 |